# Bonds broken and formed, calculated (gas phase, 298.15 K, bond dissociation enthalpies in kcal/mol, ±0.6 kcal/mol)

OCCC(O)C(O)c1cccs1 + hydrogen fluoride (F) -> OCCC(O)F + 2-hydroxymethylthiophene (OCc1cccs1); broken C-C in OCCC(O)C(O)c1cccs1 72.7, F-H in hydrogen fluoride (F) 136.3; formed C-F in OCCC(O)F 118.0, C-H in 2-hydroxymethylthiophene (OCc1cccs1) 82.6; ΔH 209.0 - 200.6 = 8.4 kcal/mol